**Electron affinities of radicals, computed (isolated molecules, 298.15 K, machine-learned potential, ±2 kJ/mol)**

radical	anion	electron affinity (kJ/mol)
[O]Cc1cnc(Cl)c(C=O)n1	O=Cc1nc(C[O-])cnc1Cl	275
CP(C)C([O])CC=O	CP(C)C([O-])CC=O	236
CP(C)C(O)[CH]C=O	CP(C)C(O)[CH-]C=O	239
[O]CCc1ccc(F)cc1	[O-]CCc1ccc(F)cc1	212
[NH]c1cccc(C=CCC(=O)O)c1	[NH-]c1cccc(C=CCC(=O)O)c1	187
Nc1cccc(C=C[CH]C(=O)O)c1	Nc1cccc(C=C[CH-]C(=O)O)c1	191
Nc1cccc(C=CCC([O])=O)c1	Nc1cccc(C=CCC(=O)[O-])c1	346
COC[N]CC(N)=O	COC[N-]CC(N)=O	168
COCN[CH]C(N)=O	COCN[CH-]C(N)=O	112
COCNCC([NH])=O	COCNCC([NH-])=O	298